## Computed conformers of NS(=O)(=O)CO[C@@H]1C[C@@H]2CCCC[C@H]2CS1 (gas phase, atoms numbered as in the SMILES, hydrogens last, machine-learned potential, ±0.1 kcal/mol)

conformer,shape,relative energy (kcal/mol)
1,H17-N1-S2-O3 5°; N1-S2-C5-O6 63°; S2-C5-O6-C7 91°; C5-O6-C7-C8 -162°; O6 on C7 equatorial; C10 on C9 equatorial; C13 on C14 equatorial; C8 on C9 equatorial; C15 on C14 equatorial,0.00
2,H17-N1-S2-O3 -11°; N1-S2-C5-O6 -57°; S2-C5-O6-C7 -85°; C5-O6-C7-C8 -89°; O6 on C7 equatorial; C10 on C9 equatorial; C13 on C14 equatorial; C8 on C9 equatorial; C15 on C14 equatorial,2.24
3,H17-N1-S2-O3 17°; N1-S2-C5-O6 74°; S2-C5-O6-C7 -80°; C5-O6-C7-C8 -132°; O6 on C7 equatorial; C10 on C9 equatorial; C13 on C14 equatorial; C8 on C9 equatorial; C15 on C14 equatorial,2.49
4,H17-N1-S2-O3 -141°; N1-S2-C5-O6 -62°; S2-C5-O6-C7 165°; C5-O6-C7-C8 -171°; O6 on C7 equatorial; C10 on C9 equatorial; C13 on C14 equatorial; C8 on C9 equatorial; C15 on C14 equatorial,2.93
5,H17-N1-S2-O3 131°; N1-S2-C5-O6 -179°; S2-C5-O6-C7 -85°; C5-O6-C7-C8 -84°; O6 on C7 equatorial; C10 on C9 equatorial; C13 on C14 equatorial; C8 on C9 equatorial; C15 on C14 equatorial,4.69